# Conformers (computed, isolated molecules, atoms numbered as in the SMILES, hydrogens last, ±0.1 kcal/mol)

## CC(=O)OCN(C=O)CCCl

conformer,shape,relative energy (kcal/mol)
1,C1-C2-O4-C5 -175°; C2-O4-C5-N6 78°; O4-C5-N6-C7 -112°; C5-N6-C7-O8 -173°; C5-N6-C9-C10 -120°,0.00
2,C1-C2-O4-C5 179°; C2-O4-C5-N6 179°; O4-C5-N6-C7 -97°; C5-N6-C7-O8 176°; C5-N6-C9-C10 109°,0.73
3,C1-C2-O4-C5 -178°; C2-O4-C5-N6 -180°; O4-C5-N6-C7 -97°; C5-N6-C7-O8 176°; C5-N6-C9-C10 108°,0.78
4,C1-C2-O4-C5 -179°; C2-O4-C5-N6 180°; O4-C5-N6-C7 99°; C5-N6-C7-O8 -174°; C5-N6-C9-C10 94°,1.33

## C=C/C=C/C(=O)NC(C)=O

conformer,shape,relative energy (kcal/mol)
1,C1-C2-C3-C4 180°; C3-C4-C5-O6 0°; C4-C5-N7-C8 -180°; C5-N7-C8-C9 0°,0.00
2,C1-C2-C3-C4 -179°; C3-C4-C5-O6 0°; C4-C5-N7-C8 -1°; C5-N7-C8-C9 178°,1.21
3,C1-C2-C3-C4 179°; C3-C4-C5-O6 157°; C4-C5-N7-C8 175°; C5-N7-C8-C9 -4°,1.52
4,C1-C2-C3-C4 -32°; C3-C4-C5-O6 -2°; C4-C5-N7-C8 180°; C5-N7-C8-C9 -1°,3.05
5,C1-C2-C3-C4 29°; C3-C4-C5-O6 153°; C4-C5-N7-C8 177°; C5-N7-C8-C9 -5°,4.60

## C=C[C@@H]1CCC[C@H]1NC(C)=O

conformer,shape,relative energy (kcal/mol)
1,C1-C2-C3-C4 -125°; C6-C7-N8-C9 -74°; C7-N8-C9-C10 -173°,0.00
2,C1-C2-C3-C4 -122°; C6-C7-N8-C9 -144°; C7-N8-C9-C10 -174°,0.48
3,C1-C2-C3-C4 -127°; C6-C7-N8-C9 58°; C7-N8-C9-C10 175°,0.49
4,C1-C2-C3-C4 114°; C6-C7-N8-C9 -75°; C7-N8-C9-C10 -175°,1.12
5,C1-C2-C3-C4 -4°; C6-C7-N8-C9 57°; C7-N8-C9-C10 178°,1.43

## CC[C@@H](C#N)c1ccc(N)cc1

conformer,shape,relative energy (kcal/mol)
1,C1-C2-C3-C4 -62°; C2-C3-C6-C7 77°; C8-C9-N10-H21 157°,0.00
2,C1-C2-C3-C4 60°; C2-C3-C6-C7 87°; C8-C9-N10-H21 27°,0.00

## CC(=O)OCC(=O)Nc1cccc(N)c1

conformer,shape,relative energy (kcal/mol)
1,C1-C2-O4-C5 179°; C2-O4-C5-C6 178°; O4-C5-C6-O7 180°; C5-C6-N8-C9 -180°; C6-N8-C9-C10 178°,0.00
2,C1-C2-O4-C5 175°; C2-O4-C5-C6 89°; O4-C5-C6-O7 112°; C5-C6-N8-C9 179°; C6-N8-C9-C10 0°; hydrogen bond N8-H···O3 2.00 Å,0.69
3,C1-C2-O4-C5 179°; C2-O4-C5-C6 177°; O4-C5-C6-O7 -180°; C5-C6-N8-C9 180°; C6-N8-C9-C10 0°,0.90
4,C1-C2-O4-C5 -172°; C2-O4-C5-C6 70°; O4-C5-C6-O7 15°; C5-C6-N8-C9 -175°; C6-N8-C9-C10 174°,1.92
5,C1-C2-O4-C5 176°; C2-O4-C5-C6 -68°; O4-C5-C6-O7 -24°; C5-C6-N8-C9 176°; C6-N8-C9-C10 -180°,1.97

## CC(C)(C)CCC(=O)N(/C=N/O)c1ncc2c(F)ncnc2n1

conformer,shape,relative energy (kcal/mol)
1,C1-C2-C5-C6 -60°; C2-C5-C6-C7 -86°; C5-C6-C7-O8 -11°; C6-C7-N9-C10 100°; C7-N9-C10-N11 -10°,0.00
2,C1-C2-C5-C6 60°; C2-C5-C6-C7 174°; C5-C6-C7-O8 -126°; C6-C7-N9-C10 48°; C7-N9-C10-N11 20°,0.30
3,C1-C2-C5-C6 172°; C2-C5-C6-C7 172°; C5-C6-C7-O8 123°; C6-C7-N9-C10 150°; C7-N9-C10-N11 -56°,0.40
4,C1-C2-C5-C6 58°; C2-C5-C6-C7 173°; C5-C6-C7-O8 101°; C6-C7-N9-C10 117°; C7-N9-C10-N11 -21°,1.01
5,C1-C2-C5-C6 180°; C2-C5-C6-C7 179°; C5-C6-C7-O8 142°; C6-C7-N9-C10 114°; C7-N9-C10-N11 -18°,1.31